**Reaction enthalpies from bond strengths (calculated, gas phase, 298.15 K, bond dissociation enthalpies in kcal/mol, ±0.5 kcal/mol)**

CC(C)CCOO + water, O → CC(C)(O)CCOO + hydrogen, [H][H]
Broken: C-H in CC(C)CCOO 96.5, O-H in water, O 118.6
Formed: C-O in CC(C)(O)CCOO 97.8, H-H in hydrogen, [H][H] 104.1
ΔH = 215.1 - 201.9 = 13.2 kcal/mol